Bond dissociation enthalpies, calculated (isolated molecules, 298.15 K, ±0.6 kcal/mol)

**CC(=O)c1cnc2cc3c(cc2c1C)OCN3**

| bond | radicals formed | bond dissociation enthalpy (kcal/mol) |
| --- | --- | --- |
| N-H | CC(=O)c1cnc2cc3c(cc2c1C)OC[N]3 + hydrogen atom, [H] | 78.9 |
| C-C | methyl radical, [CH3] + Cc1c([C]=O)cnc2cc3c(cc12)OCN3 | 81.3 |
| C-H | CC(=O)c1cnc2cc3c(cc2c1C)O[CH]N3 + hydrogen atom, [H] | 88.9 |
| C-H | [CH2]c1c(C(C)=O)cnc2cc3c(cc12)OCN3 + hydrogen atom, [H] | 89.4 |
| C-C | acetyl radical, C[C]=O + Cc1[c]cnc2cc3c(cc12)OCN3 | 95.3 |
| C-H | [CH2]C(=O)c1cnc2cc3c(cc2c1C)OCN3 + hydrogen atom, [H] | 95.6 |
| C-C | CC(=O)c1[c]c2cc3c(cc2nc1)NCO3 + methyl radical, [CH3] | 99.4 |
| C-H | CC(=O)c1[c]nc2cc3c(cc2c1C)OCN3 + hydrogen atom, [H] | 104.3 |
| C-H | CC(=O)c1cnc2cc3c([c]c2c1C)OCN3 + hydrogen atom, [H] | 113.8 |
| C-H | CC(=O)c1cnc2[c]c3c(cc2c1C)OCN3 + hydrogen atom, [H] | 116.6 |

**[N-]=[N+]=CC(=O)CS**

| bond | radicals formed | bond dissociation enthalpy (kcal/mol) |
| --- | --- | --- |
| C-S | [CH2]C(=O)C=[N+]=[N-] + sulfanyl radical, [SH] | 68.6 |
| C-C | [N-]=[N+]=C[C]=O + [CH2]S | 76.4 |
| C-H | [N-]=[N+]=CC(=O)[CH]S + hydrogen atom, [H] | 83.5 |
| S-H | [N-]=[N+]=CC(=O)C[S] + hydrogen atom, [H] | 87.0 |
| C-C | [CH]=[N+]=[N-] + O=[C]CS | 89.0 |
| C-H | [N-]=[N+]=[C]C(=O)CS + hydrogen atom, [H] | 104.8 |

**CC(=O)OCC=CN(C)C**

| bond | radicals formed | bond dissociation enthalpy (kcal/mol) |
| --- | --- | --- |
| C-N | C[N]C=CCOC(C)=O + methyl radical, [CH3] | 69.3 |
| C-O | CC([O])=O + [CH2]C=CN(C)C | 73.7 |
| C-H | CC(=O)O[CH]C=CN(C)C + hydrogen atom, [H] | 83.8 |
| C-H | [CH2]N(C)C=CCOC(C)=O + hydrogen atom, [H] | 91.4 |
| C-C | methyl radical, [CH3] + CN(C)C=CCO[C]=O | 92.6 |
| C-N | [CH]=CCOC(C)=O + C[N]C | 97.4 |
| C-H | [CH2]C(=O)OCC=CN(C)C + hydrogen atom, [H] | 98.5 |
| C-O | acetyl radical, C[C]=O + CN(C)C=CC[O] | 100.9 |
| C-C | [CH2]OC(C)=O + [CH]=CN(C)C | 102.3 |
| C-H | CC(=O)OCC=[C]N(C)C + hydrogen atom, [H] | 107.0 |
| C-H | CC(=O)OC[C]=CN(C)C + hydrogen atom, [H] | 111.2 |

**CC(=O)CC(=O)C(=O)COc1ccccc1**

| bond | radicals formed | bond dissociation enthalpy (kcal/mol) |
| --- | --- | --- |
| C-O | [CH2]C(=O)C(=O)CC(C)=O + phenoxy radical, [O]c1ccccc1 | 57.5 |
| C-C | CC(=O)C[C]=O + O=[C]COc1ccccc1 | 75.4 |
| C-C | acetyl radical, C[C]=O + [CH2]C(=O)C(=O)COc1ccccc1 | 77.4 |
| C-C | [CH2]C(C)=O + O=[C]C(=O)COc1ccccc1 | 77.6 |
| C-C | CC(=O)CC(=O)[C]=O + [CH2]Oc1ccccc1 | 79.0 |
| C-H | CC(=O)CC(=O)C(=O)[CH]Oc1ccccc1 + hydrogen atom, [H] | 85.3 |
| C-C | methyl radical, [CH3] + O=[C]CC(=O)C(=O)COc1ccccc1 | 87.0 |
| C-H | CC(=O)[CH]C(=O)C(=O)COc1ccccc1 + hydrogen atom, [H] | 93.8 |
| C-H | [CH2]C(=O)CC(=O)C(=O)COc1ccccc1 + hydrogen atom, [H] | 96.6 |
| C-O | CC(=O)CC(=O)C(=O)C[O] + phenyl radical, [c]1ccccc1 | 103.4 |
| C-H | CC(=O)CC(=O)C(=O)COc1c[c]ccc1 + hydrogen atom, [H] | 112.6 |
| C-H | CC(=O)CC(=O)C(=O)COc1[c]cccc1 + hydrogen atom, [H] | 113.1 |
| C-H | CC(=O)CC(=O)C(=O)COc1cc[c]cc1 + hydrogen atom, [H] | 113.6 |

**CC(C)c1cccc(C=CCCO)c1**

| bond | radicals formed | bond dissociation enthalpy (kcal/mol) |
| --- | --- | --- |
| C-C | [CH2]C=Cc1cccc(C(C)C)c1 + [CH2]O | 68.6 |
| C-C | methyl radical, [CH3] + C[CH]c1cccc(C=CCCO)c1 | 76.5 |
| C-H | CC(C)c1cccc(C=C[CH]CO)c1 + hydrogen atom, [H] | 83.4 |
| C-H | C[C](C)c1cccc(C=CCCO)c1 + hydrogen atom, [H] | 86.8 |
| C-H | CC(C)c1cccc(C=CC[CH]O)c1 + hydrogen atom, [H] | 94.8 |
| C-O | [CH2]CC=Cc1cccc(C(C)C)c1 + hydroxyl radical, [OH] | 95.6 |
| C-C | isopropyl radical, C[CH]C + OCCC=Cc1c[c]ccc1 | 100.8 |
| C-H | [CH2]C(C)c1cccc(C=CCCO)c1 + hydrogen atom, [H] | 101.5 |
| C-C | [CH]=Cc1cccc(C(C)C)c1 + [CH2]CO | 102.3 |
| C-H | CC(C)c1cccc([C]=CCCO)c1 + hydrogen atom, [H] | 104.2 |
| O-H | CC(C)c1cccc(C=CCC[O])c1 + hydrogen atom, [H] | 106.1 |
| C-H | CC(C)c1cccc(C=[C]CCO)c1 + hydrogen atom, [H] | 108.0 |
| C-H | CC(C)c1[c]c(C=CCCO)ccc1 + hydrogen atom, [H] | 111.8 |
| C-H | CC(C)c1cc[c]c(C=CCCO)c1 + hydrogen atom, [H] | 112.3 |
| C-H | CC(C)c1[c]ccc(C=CCCO)c1 + hydrogen atom, [H] | 112.3 |
| C-H | CC(C)c1c[c]cc(C=CCCO)c1 + hydrogen atom, [H] | 112.4 |
| C-C | CC(C)c1c[c]ccc1 + [CH]=CCCO | 116.8 |

**CCc1nccc([N+](=O)[O-])n1**

| bond | radicals formed | bond dissociation enthalpy (kcal/mol) |
| --- | --- | --- |
| C-N | CCc1n[c]ccn1 + O=[N+][O-] | 63.7 |
| C-C | methyl radical, [CH3] + [CH2]c1nccc([N+](=O)[O-])n1 | 80.4 |
| C-H | C[CH]c1nccc([N+](=O)[O-])n1 + hydrogen atom, [H] | 87.7 |
| C-H | [CH2]Cc1nccc([N+](=O)[O-])n1 + hydrogen atom, [H] | 102.4 |
| C-C | ethyl radical, [CH2]C + O=[N+]([O-])c1ccn[c]n1 | 104.0 |
| C-H | CCc1n[c]cc([N+](=O)[O-])n1 + hydrogen atom, [H] | 107.7 |
| C-H | CCc1nc[c]c([N+](=O)[O-])n1 + hydrogen atom, [H] | 116.9 |